## Reaction energies (calculated, isolated molecules, 298.15 K, ±0.02 to 0.05 eV)

{"reaction": "CC(C)(C)c1ccccc1C#Cc1c[nH]nc1C#C[Si](C)(C)C + [H][H] (hydrogen) -> CC(C)(C)c1ccccc1C=Cc1c[nH]nc1C#C[Si](C)(C)C", "delta_h_ev": -1.555}
{"reaction": "FC(F)(F)n1ccnc1 + O[N+](=O)[O-] (nitric acid) -> O=[N+]([O-])c1cn(C(F)(F)F)cn1 + O (water)", "delta_h_ev": -1.098}
{"reaction": "CC1CC(C(F)(F)F)CCC1=O + C (methane) -> CC1CCC(=O)C(C)C1 + FC(F)F (fluoroform)", "delta_h_ev": 0.376}
{"reaction": "C=CC(Cc1ccc(C#N)cc1)N=O + ClCl (chlorine) -> C=CC(N=O)C(Cl)c1ccc(C#N)cc1 + Cl (hydrogen chloride)", "delta_h_ev": -1.188}
{"reaction": "CCc1cc(C(C)=O)cc(C(=O)OC)c1 + CO (methanol) -> CCc1cc(C(=O)OC)cc(C(C)(O)OC)c1", "delta_h_ev": -0.304}
{"reaction": "Cn1nccc1OCN + O[N+](=O)[O-] (nitric acid) -> Cn1ncc([N+](=O)[O-])c1OCN + O (water)", "delta_h_ev": -1.242}
{"reaction": "C=CC=C(O)CC=O + Cl (hydrogen chloride) -> O=CCC(O)=CCCCl", "delta_h_ev": -0.482}
{"reaction": "CC(=O)NC1=CC(=O)C=CC1=O + NO (hydroxylamine) -> CC(=O)NC1=CC(=O)C=CC1=NO + O (water)", "delta_h_ev": -0.558}
{"reaction": "N#CC(O)C(=O)OCS + C (methane) -> CC(=O)OCS + N#CCO", "delta_h_ev": 0.031}
{"reaction": "C=CC(SC=CC(F)(F)F)C(C)(C)C + Br (hydrogen bromide) -> CC(C)(C)C(CCBr)SC=CC(F)(F)F", "delta_h_ev": -0.650}
{"reaction": "CN(C)C1CCC(Br)CC1 + ClCl (chlorine) -> CN(C)C1CCC(Br)CC1Cl + Cl (hydrogen chloride)", "delta_h_ev": -1.290}
{"reaction": "CC(=O)c1cc2cccc([N+](=O)[O-])c2[nH]1 + 3 [H][H] (hydrogen) -> CC(=O)c1cc2cccc(N)c2[nH]1 + 2 O (water)", "delta_h_ev": -4.630}